**Conformers, computed (isolated molecules, atoms numbered as in the SMILES, hydrogens last, ±0.004 eV)**

COCC(=N)OCN

{"conformer": "1", "shape": "C1-O2-C3-C4 -179°; O2-C3-C4-N5 0°; C3-C4-O6-C7 179°; C4-O6-C7-N8 71°; O6-C7-N8-H17 -64°; hydrogen bond N5-H···O2 2.21 Å", "relative_energy_ev": 0.000}
{"conformer": "2", "shape": "C1-O2-C3-C4 82°; O2-C3-C4-N5 13°; C3-C4-O6-C7 -179°; C4-O6-C7-N8 71°; O6-C7-N8-H17 -64°", "relative_energy_ev": 0.013}
{"conformer": "3", "shape": "C1-O2-C3-C4 -179°; O2-C3-C4-N5 0°; C3-C4-O6-C7 180°; C4-O6-C7-N8 -179°; O6-C7-N8-H17 -61°; hydrogen bond N5-H···O2 2.21 Å", "relative_energy_ev": 0.078}
{"conformer": "4", "shape": "C1-O2-C3-C4 81°; O2-C3-C4-N5 14°; C3-C4-O6-C7 -177°; C4-O6-C7-N8 -179°; O6-C7-N8-H17 -60°", "relative_energy_ev": 0.085}
{"conformer": "5", "shape": "C1-O2-C3-C4 -63°; O2-C3-C4-N5 131°; C3-C4-O6-C7 -178°; C4-O6-C7-N8 -72°; O6-C7-N8-H17 -58°", "relative_energy_ev": 0.144}

COCC(=N)OCN(C)C

{"conformer": "1", "shape": "C1-O2-C3-C4 -180°; O2-C3-C4-N5 0°; C3-C4-O6-C7 180°; C4-O6-C7-N8 -180°; O6-C7-N8-C9 64°; hydrogen bond N5-H···O2 2.22 Å", "relative_energy_ev": 0.000}
{"conformer": "2", "shape": "C1-O2-C3-C4 81°; O2-C3-C4-N5 14°; C3-C4-O6-C7 -177°; C4-O6-C7-N8 -179°; O6-C7-N8-C9 -64°", "relative_energy_ev": 0.007}
{"conformer": "3", "shape": "C1-O2-C3-C4 63°; O2-C3-C4-N5 -136°; C3-C4-O6-C7 -179°; C4-O6-C7-N8 177°; O6-C7-N8-C9 64°", "relative_energy_ev": 0.114}
{"conformer": "4", "shape": "C1-O2-C3-C4 179°; O2-C3-C4-N5 -1°; C3-C4-O6-C7 -179°; C4-O6-C7-N8 -180°; O6-C7-N8-C9 169°; hydrogen bond N5-H···O2 2.22 Å", "relative_energy_ev": 0.125}

COCC(=N)OCOC(C)=O

{"conformer": "1", "shape": "C1-O2-C3-C4 -82°; O2-C3-C4-N5 -13°; C3-C4-O6-C7 -179°; C4-O6-C7-O8 176°; O6-C7-O8-C9 -81°", "relative_energy_ev": 0.000}
{"conformer": "2", "shape": "C1-O2-C3-C4 -82°; O2-C3-C4-N5 -13°; C3-C4-O6-C7 174°; C4-O6-C7-O8 -177°; O6-C7-O8-C9 81°", "relative_energy_ev": 0.004}
{"conformer": "3", "shape": "C1-O2-C3-C4 180°; O2-C3-C4-N5 2°; C3-C4-O6-C7 -179°; C4-O6-C7-O8 82°; O6-C7-O8-C9 -178°; hydrogen bond N5-H···O2 2.23 Å", "relative_energy_ev": 0.013}
{"conformer": "4", "shape": "C1-O2-C3-C4 -180°; O2-C3-C4-N5 0°; C3-C4-O6-C7 -180°; C4-O6-C7-O8 -180°; O6-C7-O8-C9 -180°", "relative_energy_ev": 0.064}
{"conformer": "5", "shape": "C1-O2-C3-C4 -62°; O2-C3-C4-N5 126°; C3-C4-O6-C7 173°; C4-O6-C7-O8 -82°; O6-C7-O8-C9 -84°", "relative_energy_ev": 0.126}

COCC(=N)OCOC(F)(F)F

{"conformer": "1", "shape": "C1-O2-C3-C4 178°; O2-C3-C4-N5 -3°; C3-C4-O6-C7 173°; C4-O6-C7-O8 -80°; O6-C7-O8-C9 -74°", "relative_energy_ev": 0.000}
{"conformer": "2", "shape": "C1-O2-C3-C4 82°; O2-C3-C4-N5 10°; C3-C4-O6-C7 175°; C4-O6-C7-O8 -78°; O6-C7-O8-C9 -68°", "relative_energy_ev": 0.013}
{"conformer": "3", "shape": "C1-O2-C3-C4 -179°; O2-C3-C4-N5 0°; C3-C4-O6-C7 180°; C4-O6-C7-O8 179°; O6-C7-O8-C9 91°", "relative_energy_ev": 0.023}
{"conformer": "4", "shape": "C1-O2-C3-C4 81°; O2-C3-C4-N5 13°; C3-C4-O6-C7 -178°; C4-O6-C7-O8 -180°; O6-C7-O8-C9 91°", "relative_energy_ev": 0.039}
{"conformer": "5", "shape": "C1-O2-C3-C4 -83°; O2-C3-C4-N5 -11°; C3-C4-O6-C7 176°; C4-O6-C7-O8 180°; O6-C7-O8-C9 89°", "relative_energy_ev": 0.041}